Computed electron affinities of radicals (isolated molecules, 298.15 K, ±2 kJ/mol):

radical: anion; electron affinity (kJ/mol)
[C]#CCOCC(F)(F)F: [C-]#CCOCC(F)(F)F; 337.3